**Computed reaction enthalpies from bond strengths (isolated molecules, 298.15 K, bond dissociation enthalpies in kJ/mol, machine-learned potential, ±2 kJ/mol)**

CC(C)(C)COCC(C)(C)C + C (methane) -> CC (ethane) + CC(C)COCC(C)(C)C
Broken: C-C in CC(C)(C)COCC(C)(C)C 370.1, C-H in C (methane) 438.0
Formed: C-C in CC (ethane) 376.5, C-H in CC(C)COCC(C)(C)C 408.3
ΔH = 808.1 - 784.8 = 23.3 kJ/mol

CC(C)(C)COCCc1ccccc1 + F (hydrogen fluoride) -> CC(C)(C)COCF + Cc1ccccc1 (toluene)
Broken: C-C in CC(C)(C)COCCc1ccccc1 314.6, F-H in F (hydrogen fluoride) 570.3
Formed: C-F in CC(C)(C)COCF 484.8, C-H in Cc1ccccc1 (toluene) 374.7
ΔH = 884.9 - 859.5 = 25.4 kJ/mol

CC(C)COCC#N + F (hydrogen fluoride) -> CC(C)CF + N#CCO
Broken: C-O in CC(C)COCC#N 373.7, F-H in F (hydrogen fluoride) 570.3
Formed: C-F in CC(C)CF 473.8, O-H in N#CCO 449.0
ΔH = 944.0 - 922.8 = 21.2 kJ/mol